**Computed geometry (isolated molecules, Å, at the energy minimum)**

CN(C)c1nnc2c(S)c3ncn(C(N)=O)c3cc2c1F, C12H11FN6OS:

32
CN(C)c1nnc2c(S)c3ncn(C(N)=O)c3cc2c1F C12H11FN6OS
H 2.399 -1.498 -2.813
N -0.594 0.995 -2.565
H 1.219 -0.917 1.493
C -2.217 0.884 0.616
C -1.200 0.701 -0.364
H 0.762 1.994 -4.415
O -0.256 -1.405 5.571
H 0.185 0.485 -5.122
H 1.274 -1.692 -4.172
H 2.078 -1.213 4.786
C 0.598 0.373 -2.353
F 2.123 -0.610 -0.826
C 0.025 0.059 -0.026
S -3.719 1.636 0.164
H 1.883 0.969 -5.330
H 1.691 -0.305 3.386
H 2.848 -0.914 -4.412
N -0.808 -0.473 3.568
N -2.770 0.474 3.005
C 0.921 -0.072 -1.083
C -0.689 -0.168 2.212
N 1.408 -0.980 4.074
C 0.302 -0.390 1.288
H -4.232 1.519 1.398
N -1.457 1.164 -1.607
C 2.021 -1.033 -3.716
C 1.040 0.971 -4.643
N 1.463 0.284 -3.431
C -2.081 -0.069 3.953
H -2.397 -0.214 4.972
C 0.117 -0.989 4.502
C -1.939 0.436 1.887

Rotational constants (GHz): 0.478, 0.186, 0.136

CO[C@@H]1CCC[C@H]1N(C)C, C8H17NO:

27
CO[C@@H]1CCC[C@H]1N(C)C C8H17NO
H 0.487 3.240 -0.785
H -3.109 -1.376 -1.025
H -3.904 -0.074 -0.121
C -0.406 -1.990 -0.526
H -2.930 0.308 -1.559
H 0.009 0.370 1.373
H 1.107 -3.192 0.522
C -0.678 -0.478 -0.458
H -1.328 -2.566 -0.471
H -0.819 2.053 -0.865
H 2.974 1.041 0.541
C 1.454 -1.023 0.594
C -3.013 -0.342 -0.682
C 0.047 2.376 -0.291
H 0.012 -2.292 1.571
C 2.181 1.785 0.542
H -0.306 2.681 0.706
H 2.564 2.692 0.077
O -1.911 -0.170 0.177
C 0.457 0.121 0.395
H -0.668 -0.029 -1.457
H 2.122 -1.069 -0.271
H 2.060 -0.905 1.490
N 1.036 1.311 -0.216
H 0.082 -2.231 -1.472
H 1.921 2.018 1.587
C 0.559 -2.257 0.627

Rotational constants (GHz): 1.713, 1.127, 0.739